Calculated enthalpies of isomers of C8H13BrO2 (isolated molecules, 298.15 K, ±0.009 eV)

isomer: enthalpy above the lowest of these (eV)
CC(=O)O[C@H]1CCCC[C@@H]1Br: 0.000
CC(=O)O[C@H]1CCCC[C@H]1Br: 0.004